Distorted molecules: calculated positions (Å) and forces (eV/Å, ±0.009); atoms in the order of the SMILES, hydrogens last

CC(C)COCOCc1cccs1

Energy above the relaxed shape: 0.307 eV

C1: at (0.129, 1.960, -2.330); force (-0.507, 0.866, -0.306)
C2: at (0.502, 1.470, -0.974); force (2.528, -4.553, -0.833)
C3: at (1.475, 2.327, -0.238); force (-0.082, 0.939, 0.329)
C4: at (-0.645, 1.047, -0.127); force (-0.773, 0.531, 0.386)
O5: at (-1.410, 0.034, -0.769); force (0.160, 0.081, -0.099)
C6: at (-2.569, -0.301, -0.076); force (0.012, 0.047, 0.054)
O7: at (-2.340, -0.898, 1.173); force (0.002, 0.021, -0.018)
C8: at (-1.644, -2.137, 1.098); force (0.005, -0.006, -0.013)
C9: at (-0.162, -1.990, 1.243); force (-0.006, -0.014, -0.007)
C10: at (0.798, -2.141, 0.282); force (-0.013, 0.002, -0.014)
C11: at (2.111, -1.889, 0.764); force (0.037, -0.003, 0.005)
C12: at (2.120, -1.546, 2.086); force (0.013, -0.004, -0.006)
S13: at (0.541, -1.538, 2.747); force (-0.008, 0.004, 0.002)
H14: at (-0.539, 1.284, -2.860); force (0.033, -0.038, 0.137)
H15: at (0.996, 2.155, -2.962); force (0.024, -0.042, 0.132)
H16: at (-0.393, 2.907, -2.180); force (-0.137, 0.190, -0.348)
H17: at (1.088, 0.437, -1.166); force (-1.069, 1.860, 0.347)
H18: at (2.352, 2.572, -0.838); force (-0.098, -0.062, -0.051)
H19: at (0.959, 3.260, -0.007); force (0.227, 0.286, 0.203)
H20: at (1.817, 1.886, 0.699); force (-0.105, -0.081, -0.063)
H21: at (-1.269, 1.939, 0.012); force (-0.327, -0.042, 0.229)
H22: at (-0.320, 0.699, 0.857); force (0.092, 0.035, -0.077)
H23: at (-3.170, 0.585, 0.144); force (0.012, -0.017, -0.006)
H24: at (-3.111, -0.987, -0.730); force (0.001, -0.009, -0.020)
H25: at (-1.853, -2.629, 0.143); force (0.004, -0.001, 0.013)
H26: at (-2.048, -2.753, 1.900); force (0.001, -0.004, 0.003)
H27: at (0.561, -2.400, -0.739); force (0.003, 0.003, 0.010)
H28: at (3.003, -1.957, 0.160); force (-0.023, 0.008, 0.014)
H29: at (2.968, -1.306, 2.705); force (-0.008, 0.003, -0.004)

CC(=O)CC(=S)CF

Energy above the relaxed shape: 0.180 eV

C1: at (0.362, -1.916, 1.220); force (0.558, -1.360, 1.974)
C2: at (-0.300, -0.743, 0.668); force (-0.148, 1.164, -0.232)
O3: at (-1.485, -0.678, 0.458); force (-0.463, -0.124, -0.093)
C4: at (0.612, 0.443, 0.404); force (-1.920, 0.800, -0.246)
C5: at (-0.085, 1.527, -0.395); force (-0.109, -0.184, 1.125)
S6: at (-0.391, 2.995, 0.210); force (0.057, 0.111, -0.013)
C7: at (-0.619, 1.166, -1.731); force (0.544, -0.409, -0.845)
F8: at (0.105, 0.066, -2.253); force (-0.436, 0.545, 0.210)
H9: at (-0.355, -2.664, 1.562); force (-0.061, 0.177, -0.177)
H10: at (1.004, -2.382, 0.504); force (0.425, -0.187, -0.650)
H11: at (1.017, -1.689, 2.098); force (-0.489, 0.160, -0.716)
H12: at (1.420, 0.110, -0.155); force (1.756, -0.723, -0.934)
H13: at (0.942, 0.830, 1.345); force (0.275, 0.300, 0.532)
H14: at (-0.481, 2.018, -2.404); force (-0.128, -0.298, -0.016)
H15: at (-1.669, 0.873, -1.674); force (0.140, 0.030, 0.081)

C=CCOC(=N)CC1CC1

Energy above the relaxed shape: 3.151 eV

C1: at (-0.700, 2.081, -3.460); force (2.878, -2.000, 4.020)
C2: at (0.539, 2.176, -2.948); force (1.164, 3.137, -0.244)
C3: at (1.056, 1.781, -1.603); force (0.962, -9.200, -5.930)
O4: at (0.136, 0.943, -1.015); force (-1.225, -1.977, 3.122)
C5: at (0.405, 0.323, 0.276); force (1.667, 1.853, -2.791)
N6: at (1.522, 0.565, 0.875); force (-1.732, -0.156, -1.347)
C7: at (-0.734, -0.576, 0.555); force (0.895, 0.361, 3.876)
C8: at (-0.504, -1.194, 1.948); force (-2.533, 8.035, 0.385)
C9: at (0.424, -2.147, 2.197); force (2.381, -6.619, -1.674)
C10: at (-1.131, -2.414, 2.299); force (-2.137, -2.990, 2.656)
H11: at (-0.904, 2.512, -4.314); force (-1.222, 2.125, -4.146)
H12: at (-1.382, 1.455, -2.966); force (-0.977, -0.665, 0.379)
H13: at (1.274, 2.999, -3.340); force (-1.370, -1.787, 0.036)
H14: at (1.202, 2.525, -1.074); force (1.963, 7.159, 4.996)
H15: at (2.059, 1.102, -1.773); force (-1.877, 2.021, 0.499)
H16: at (1.645, -0.013, 1.693); force (-0.241, -0.065, 0.240)
H17: at (-1.668, -0.066, 0.649); force (-0.485, 0.612, -0.447)
H18: at (-0.842, -1.384, -0.073); force (-0.016, -1.479, -2.037)
H19: at (-0.432, -0.385, 2.774); force (-0.810, -1.023, -1.440)
H20: at (0.888, -2.296, 3.160); force (0.489, 0.252, -0.331)
H21: at (0.814, -2.702, 1.254); force (-0.074, 0.923, 2.043)
H22: at (-1.707, -3.042, 1.558); force (1.162, 0.904, 0.679)
H23: at (-1.568, -2.584, 3.393); force (1.140, 0.577, -2.546)

COc1ccc(C[C@H](CC=O)C(=O)O)cc1

Energy above the relaxed shape: 0.282 eV

C1: at (-0.998, 0.970, 4.812); force (-0.028, -0.009, -0.020)
O2: at (-1.842, 0.600, 3.739); force (0.012, 0.005, 0.017)
C3: at (-1.238, 0.129, 2.616); force (-0.028, 0.011, 0.014)
C4: at (0.138, -0.019, 2.465); force (0.017, -0.013, -0.025)
C5: at (0.645, -0.514, 1.264); force (0.029, 0.018, 0.013)
C6: at (-0.188, -0.864, 0.209); force (0.000, -0.016, 0.002)
C7: at (0.388, -1.360, -1.089); force (-0.064, 0.036, -0.026)
C8: at (0.937, -0.215, -1.964); force (0.104, 0.246, -0.171)
C9: at (-0.151, 0.747, -2.396); force (-0.497, 0.954, -0.548)
C10: at (0.323, 1.984, -3.186); force (5.540, -3.533, 1.830)
O11: at (1.558, 2.131, -3.346); force (-2.964, 0.315, -0.028)
C12: at (1.597, -0.826, -3.176); force (-0.019, 0.040, -0.011)
O13: at (1.065, -1.001, -4.242); force (0.016, -0.011, 0.004)
O14: at (2.854, -1.228, -2.914); force (0.004, -0.010, 0.004)
C15: at (-1.566, -0.712, 0.384); force (-0.013, 0.012, 0.041)
C16: at (-2.090, -0.221, 1.568); force (0.013, -0.009, -0.027)
H17: at (-0.422, 0.117, 5.174); force (0.006, -0.015, 0.005)
H18: at (-0.316, 1.769, 4.519); force (0.013, 0.018, -0.003)
H19: at (-1.654, 1.324, 5.600); force (-0.005, 0.001, 0.002)
H20: at (0.818, 0.236, 3.262); force (0.005, 0.005, 0.006)
H21: at (1.717, -0.627, 1.158); force (-0.020, -0.001, 0.000)
H22: at (-0.375, -1.900, -1.654); force (0.002, 0.006, 0.005)
H23: at (1.200, -2.059, -0.889); force (0.016, 0.003, -0.008)
H24: at (1.704, 0.318, -1.403); force (0.017, 0.002, 0.001)
H25: at (-0.696, 1.128, -1.528); force (-0.041, -0.087, 0.055)
H26: at (-0.885, 0.244, -3.031); force (-0.052, -0.115, 0.069)
H27: at (-0.376, 2.631, -3.540); force (-2.057, 2.154, -1.189)
H28: at (3.184, -1.636, -3.725); force (-0.002, 0.003, -0.005)
H29: at (-2.238, -0.985, -0.419); force (-0.008, -0.007, -0.012)
H30: at (-3.155, -0.104, 1.705); force (0.001, -0.005, 0.003)

CC(=O)OC=C=Cc1ccc(F)cc1

Energy above the relaxed shape: 10.190 eV

C1: at (0.623, 4.575, -1.637); force (-2.706, 0.990, 12.304)
C2: at (1.350, 3.488, -0.742); force (9.780, 17.458, 4.618)
O3: at (2.351, 3.694, 0.082); force (-3.063, 1.249, -2.292)
O4: at (1.016, 2.448, -0.917); force (-7.871, -19.577, -4.508)
C5: at (1.527, 1.247, -0.273); force (2.001, 0.505, 3.748)
C6: at (1.135, -0.048, -0.427); force (3.732, 14.429, 0.987)
C7: at (0.830, -1.177, -0.665); force (1.352, -6.636, -4.797)
C8: at (-0.194, -1.739, 0.072); force (1.630, -8.021, -2.085)
C9: at (-0.834, -1.261, 1.138); force (5.311, 9.304, -0.922)
C10: at (-1.700, -1.872, 1.786); force (-8.710, -4.702, 6.273)
C11: at (-2.072, -3.253, 1.521); force (2.693, -2.812, -1.876)
F12: at (-2.773, -4.030, 2.335); force (-2.027, 1.007, 1.686)
C13: at (-1.419, -4.094, 0.618); force (4.862, 7.222, -1.261)
C14: at (-0.137, -3.143, -0.067); force (-5.512, -4.368, -0.919)
H15: at (0.485, 4.466, -2.529); force (-0.402, -2.041, -10.140)
H16: at (-0.587, 4.459, -1.283); force (3.002, 0.172, -0.573)
H17: at (0.768, 5.631, -1.413); force (0.791, -0.365, 0.291)
H18: at (2.264, 1.809, 0.663); force (-2.035, -2.273, -3.020)
H19: at (1.496, -1.671, -1.528); force (-1.928, 0.337, 2.116)
H20: at (-0.333, -0.142, 1.407); force (-2.192, -2.751, -0.292)
H21: at (-2.405, -1.466, 2.628); force (1.941, -0.369, -1.408)
H22: at (-1.303, -5.098, 0.336); force (-0.729, -1.165, 0.394)
H23: at (0.240, -3.864, -0.926); force (0.083, 2.407, 1.677)

O=[N+]([O-])c1ccc([C@H](O)/C=C\[C@@H]2CO2)cc1

Energy above the relaxed shape: 1.968 eV

O1: at (-3.668, -3.124, -1.338); force (-0.092, 1.123, -2.857)
N2: at (-3.165, -3.152, -0.261); force (-0.241, -0.626, 1.645)
O3: at (-3.602, -3.899, 0.584); force (0.071, -0.767, 1.826)
C4: at (-2.019, -2.298, 0.115); force (-2.199, 1.100, -8.835)
C5: at (-1.530, -2.394, 1.282); force (4.370, 1.674, 6.946)
C6: at (-0.386, -1.495, 1.607); force (-1.028, -0.527, -1.821)
C7: at (0.138, -0.685, 0.548); force (0.431, -1.518, 3.354)
C8: at (1.338, 0.204, 0.853); force (0.592, -4.141, -0.284)
O9: at (1.958, -0.358, 2.055); force (0.124, 1.262, -0.777)
C10: at (0.921, 1.524, 1.074); force (-1.568, 6.083, 0.631)
C11: at (1.091, 2.672, 0.312); force (0.137, -2.387, 0.031)
C12: at (1.755, 2.733, -1.026); force (0.532, -0.322, -0.498)
C13: at (1.034, 2.621, -2.323); force (-3.106, -2.272, 4.080)
O14: at (1.810, 1.506, -1.851); force (0.468, 1.371, 0.224)
C15: at (-0.331, -0.771, -0.730); force (-3.001, -0.280, -1.722)
C16: at (-1.519, -1.501, -1.043); force (3.553, -0.221, 7.260)
H17: at (-1.940, -3.007, 2.103); force (0.168, 0.273, -0.911)
H18: at (0.089, -1.488, 2.598); force (-0.446, -0.026, -0.640)
H19: at (2.041, 0.048, 0.032); force (-0.060, 0.469, -0.029)
H20: at (2.658, 0.294, 2.189); force (0.087, -0.457, 0.516)
H21: at (0.317, 1.744, 2.010); force (0.852, -0.722, -1.039)
H22: at (0.717, 3.627, 0.645); force (-0.141, -0.035, 0.275)
H23: at (2.697, 3.334, -1.026); force (-0.727, -0.666, -0.214)
H24: at (-0.088, 2.367, -2.198); force (1.813, 0.766, -0.542)
H25: at (1.317, 3.172, -3.124); force (1.071, 1.197, -2.449)
H26: at (0.096, -0.105, -1.456); force (0.246, -0.068, -0.417)
H27: at (-1.909, -1.525, -1.948); force (-1.908, -0.282, -3.754)

C=C[C@H](S/C=C\Cl)C(C)C

Energy above the relaxed shape: 1.275 eV

C1: at (1.149, 1.727, -0.852); force (8.918, 5.557, -2.404)
C2: at (1.089, 0.616, -0.316); force (-2.334, -5.742, 2.732)
C3: at (-0.294, 0.097, -0.101); force (-0.309, -0.865, 0.352)
S4: at (-0.603, -0.197, 1.678); force (-0.054, -0.037, 0.034)
C5: at (-0.428, 1.427, 2.273); force (-0.006, 0.003, 0.004)
C6: at (-0.666, 1.796, 3.532); force (0.008, -0.006, 0.003)
Cl7: at (-1.189, 0.680, 4.735); force (-0.001, 0.003, -0.005)
C8: at (-0.597, -1.215, -0.849); force (-0.069, 0.044, 0.042)
C9: at (-0.616, -0.958, -2.351); force (-0.012, -0.016, 0.028)
C10: at (0.372, -2.341, -0.508); force (0.002, -0.018, -0.005)
H11: at (0.554, 2.441, -1.225); force (-2.891, 1.787, -0.976)
H12: at (2.366, 2.143, -1.013); force (-3.392, -0.989, 0.361)
H13: at (1.901, -0.009, 0.035); force (0.108, 0.310, -0.151)
H14: at (-1.017, 0.846, -0.429); force (0.030, -0.031, 0.015)
H15: at (-0.084, 2.173, 1.568); force (-0.003, 0.003, 0.013)
H16: at (-0.538, 2.807, 3.881); force (-0.004, 0.006, 0.000)
H17: at (-1.600, -1.519, -0.538); force (-0.016, -0.031, -0.013)
H18: at (0.365, -0.636, -2.700); force (0.010, -0.005, -0.019)
H19: at (-0.887, -1.867, -2.887); force (0.007, 0.010, -0.003)
H20: at (-1.337, -0.182, -2.611); force (-0.003, 0.000, -0.006)
H21: at (0.426, -2.528, 0.564); force (-0.004, 0.006, -0.003)
H22: at (1.377, -2.112, -0.864); force (0.008, -0.001, -0.004)
H23: at (0.055, -3.262, -0.995); force (0.008, 0.011, 0.006)